# Bonds broken and formed, computed (gas phase, 298.15 K, bond dissociation enthalpies in kcal/mol, from a machine-learned potential, ±0.5 kcal/mol)

NC1C=COC1 + hydrogen fluoride (F) -> FC1C=COC1 + ammonia (N)
Broken: C-N in NC1C=COC1 69.9, F-H in hydrogen fluoride (F) 136.3
Formed: C-F in FC1C=COC1 98.3, N-H in ammonia (N) 107.2
ΔH = 206.2 - 205.5 = 0.7 kcal/mol

Nc1ccc(C2C=COC2)cc1 + ammonia (N) -> hydrazine (NN) + C1=CC(c2ccccc2)CO1
Broken: N-C in Nc1ccc(C2C=COC2)cc1 104.1, N-H in ammonia (N) 107.2
Formed: N-N in hydrazine (NN) 65.4, C-H in C1=CC(c2ccccc2)CO1 112.8
ΔH = 211.3 - 178.2 = 33.1 kcal/mol

OCC1C=COC1 + chloromethane (CCl) -> methane (C) + OCC1C=COC1Cl
Broken: H-C in OCC1C=COC1 94.8, C-Cl in chloromethane (CCl) 83.6
Formed: H-C in methane (C) 104.7, C-Cl in OCC1C=COC1Cl 81.2
ΔH = 178.4 - 185.9 = -7.5 kcal/mol